## Computed geometry (gas phase, Å, at the energy minimum)

22
C8H13N
C 0.7928 0.7220 -0.3808
C -1.0828 0.0031 1.1352
C -0.2370 -2.3228 1.3050
H -2.1225 -0.3285 1.1397
H -1.2835 1.3375 -2.0421
C 1.9462 -0.2414 -0.4600
H 2.8649 0.0160 0.0454
C -1.5780 1.1856 -1.0048
H -1.0504 0.9579 1.6656
H -2.6023 0.8134 -0.9893
C 1.5562 0.5710 -1.6638
C -0.6279 0.2186 -0.3073
C -0.2364 -0.9979 1.9256
H 0.7965 -0.6592 1.9900
H -0.6673 -0.7449 -0.8273
H -1.5652 2.1574 -0.5077
H 1.0612 0.0527 -2.4726
H 0.9739 1.6389 0.1698
N -0.2467 -3.3560 0.7858
H -0.6171 -1.0991 2.9412
H 1.7146 -1.2967 -0.4779
H 2.2107 1.3724 -1.9696

Structure: C[C@H](CCC#N)C1CC1

28
C12H15N
C -3.0719 -0.7113 0.8258
C -2.0620 -2.7345 0.0126
C -2.1557 0.0371 0.0977
C 2.5443 0.6753 1.3411
H 3.0363 -0.0803 1.9525
C 1.8311 1.5902 2.2339
H 2.2061 -0.6271 -0.3187
C -0.1696 0.2374 -1.4336
C -3.0272 -2.1018 0.7859
H 3.3273 1.2411 0.8378
H 0.2168 1.6243 0.1491
H 1.1232 2.5491 -1.9924
C 1.6025 0.0113 0.3322
H -3.7402 -2.6847 1.3513
C -1.1781 -0.5869 -0.6801
C 1.7136 1.8892 -1.3576
H 0.4002 -0.4076 -2.1081
H -2.0212 -3.8140 -0.0270
H 2.3496 2.5187 -0.7361
H 2.3569 1.2886 -2.0045
H -2.1983 1.1185 0.1342
H -0.3943 -2.4779 -1.3139
H -3.8207 -0.2103 1.4230
C -1.1448 -1.9794 -0.7130
N 1.2449 2.3151 2.9179
C 0.8066 0.9933 -0.5230
H 0.9144 -0.6402 0.8719
H -0.6899 0.9667 -2.0591

Structure: C[C@H](CCC#N)Cc1ccccc1

17
C5H8N4
H 2.4805 0.7868 1.3845
H 2.0591 0.9233 -0.3206
N -1.2732 -0.0363 -3.3509
N -0.2573 0.6924 -1.3436
N 2.6236 -2.1246 0.1987
C -1.9756 -0.0782 0.2649
C 1.8751 0.3545 0.5896
N -0.8085 0.2678 -2.3617
H 0.1240 1.4587 1.1350
H -0.2252 -1.1672 -0.3537
C -0.5127 -0.1338 -0.1359
C 2.3172 -1.0229 0.3693
H -2.2658 0.9475 0.4891
H -2.1475 -0.6931 1.1474
H -2.6146 -0.4511 -0.5348
C 0.3909 0.4170 0.9520
H 0.2099 -0.1409 1.8707

Structure: C[C@H](CCC#N)N=[N+]=[N-]

21
C5H10NO4P
C 1.5699 0.5407 -1.7234
C 0.5128 -0.0961 -0.8510
H -0.9419 -0.2535 -2.3859
C -2.2469 0.1861 0.7165
O 0.2114 0.4553 2.8863
C -0.8899 0.1546 -1.3757
H -2.9327 -0.5103 -1.1067
H -1.0633 1.2295 -1.4464
H -1.7363 -1.5349 -0.3035
H 1.5120 0.1447 -2.7365
H 2.5610 0.3335 -1.3263
O 0.6265 0.4814 0.4685
H 0.6765 -1.1715 -0.7685
P 0.7542 -0.4628 1.7381
O 0.1653 -1.7763 1.5295
N -2.4124 0.7372 1.7191
H 1.4274 1.6199 -1.7604
H -0.7264 0.6798 2.7628
O 2.2874 -0.5432 2.0972
H 2.6440 0.2906 2.4132
C -1.9985 -0.5049 -0.5468

Structure: C[C@H](CCC#N)OP(=O)(O)O

25
C11H13N
C 0.2060 -1.6310 -0.2562
H 2.6343 2.0310 0.6305
C -0.8485 -2.5910 1.6875
H -1.0025 -3.4299 2.3511
C 0.0103 -2.7089 0.5985
H 0.1135 -0.3374 -2.7906
N 0.0151 3.5107 1.5529
H -2.1728 -1.2852 2.7586
C -0.5430 0.4444 -2.4076
H -1.5703 0.0990 -2.5095
C 1.6094 1.6639 0.5984
H -0.4126 1.3275 -3.0331
H -0.8892 1.5660 -0.6217
C -0.2202 0.7666 -0.9508
H 0.5256 -3.6412 0.4142
C 1.2159 1.2843 -0.8310
C 0.7322 2.6996 1.1462
H 1.9102 0.5159 -1.1773
C -1.3055 -0.3105 1.0562
C -0.4518 -0.4176 -0.0403
H 1.5474 0.7931 1.2514
H 1.3389 2.1502 -1.4841
C -1.5056 -1.3884 1.9145
H 0.8758 -1.7392 -1.0999
H -1.8127 0.6279 1.2423

Structure: C[C@H](CCC#N)c1ccccc1

20
C6H10O4
H -0.5410 -1.5335 3.1100
C -0.6012 -1.0344 1.3129
C -2.2022 0.6542 0.4863
H -0.9097 -0.9883 -1.3578
H 1.3647 -0.8102 -2.1661
H -2.8679 -0.0993 0.0648
H -2.3086 1.5684 -0.0945
H -2.5099 0.8572 1.5096
H -0.5799 0.7226 -1.6251
O -0.5176 -2.1779 0.9418
C 2.0307 0.7413 -0.9257
O -0.6003 -0.7029 2.6213
H 3.8279 1.2244 -0.7990
C -0.7484 0.1777 0.4277
C 1.1484 -0.4532 -1.1576
C -0.3300 -0.1365 -1.0024
H -0.1137 0.9638 0.8382
H 1.4621 -1.2535 -0.4872
O 3.3369 0.4049 -0.9380
O 1.6597 1.8749 -0.7591

Structure: C[C@H](CCC(=O)O)C(=O)O